## Electron affinities of radicals (computed, gas phase, 298.15 K, machine-learned potential, ±0.5 kcal/mol)

radical	anion	electron affinity (kcal/mol)
CSCC=NCC[NH]	CSCC=NCC[NH-]	26.3
CS(=O)(=O)CN=CCC[NH]	CS(=O)(=O)CN=CCC[NH-]	34.7
CSCC=N[CH]C(N)=O	CSCC=N[CH-]C(N)=O	43.6
CSCC=N[CH]C#N	CSCC=N[CH-]C#N	47.2
CS(=O)(=O)[CH]N=CCC1CC1	CS(=O)(=O)[CH-]N=CCC1CC1	48.9
CS(=O)(=O)[CH]N=CCCN	CS(=O)(=O)[CH-]N=CCCN	50.3
CSCC=N[CH]C(=O)O	CSCC=N[CH-]C(=O)O	51.6
[CH2]S(=O)(=O)CN=CCC1CC1	[CH2-]S(=O)(=O)CN=CCC1CC1	54.0
CSCC=NCC[O]	CSCC=NCC[O-]	55.1
CS(=O)(=O)[CH]N=CCS	CS(=O)(=O)[CH-]N=CCS	55.4
[CH2]S(=O)(=O)CN=CCCN	[CH2-]S(=O)(=O)CN=CCCN	56.3
[CH2]S(=O)(=O)CN=CCS	[CH2-]S(=O)(=O)CN=CCS	56.4
[CH2]S(=O)(=O)CN=CC[N+](=O)[O-]	[CH2-]S(=O)(=O)CN=CC[N+](=O)[O-]	62.1
CS(=O)(=O)[CH]N=CC[N+](=O)[O-]	CS(=O)(=O)[CH-]N=CC[N+](=O)[O-]	62.5
CS(=O)(=O)CN=CC[S]	CS(=O)(=O)CN=CC[S-]	65.4
CSCC=NCC([NH])=O	CSCC=NCC([NH-])=O	72.3
CSCC=NCC([O])=O	CSCC=NCC(=O)[O-]	87.5